# Calculated bond lengths and angles (isolated molecules, atoms numbered as in the SMILES, hydrogens last)

## CC(=O)CN(C)c1cnncn1

bond     length (Å)
C1-C2    1.502
C2=O3    1.208
C2-C4    1.526
C4-N5    1.441
N5-C6    1.452
N5-C7    1.359
C7:C8    1.419
C8:N9    1.314
N9:N10   1.344
N10:C11  1.322
C11:N12  1.337
N12:C7   1.330

angle        value (degrees)
C1-C2-O3     123.3
C1-C2-C4     115.8
O3-C2-C4     120.9
C2-C4-N5     112.7
C4-N5-C6     118.1
C4-N5-C7     117.0
C6-N5-C7     119.7
N5-C7-C8     122.6
N5-C7-N12    118.5
C8-C7-N12    118.9
C7-C8-N9     121.9
C8-N9-N10    119.3
N9-N10-C11   116.7
N10-C11-N12  128.1

## CC(=O)CN[C@@H](N)[C@@]1(C(F)(F)F)C[C@@H](F)CCCS1

bond     length (Å)
C1-C2    1.503
C2=O3    1.210
C2-C4    1.514
C4-N5    1.438
N5-C6    1.443
C6-N7    1.462
C6-C8    1.555
C8-C9    1.542
C9-F10   1.341
C9-F11   1.341
C9-F12   1.329
C8-C13   1.537
C13-C14  1.527
C14-F15  1.402
C14-C16  1.513
C16-C17  1.521
C17-C18  1.521
C18-S19  1.816
S19-C8   1.831

angle       value (degrees)
C1-C2-O3    122.7
C1-C2-C4    116.3
O3-C2-C4    121.0
C2-C4-N5    111.1
C4-N5-C6    115.2
N5-C6-N7    116.2
N5-C6-C8    110.3
N7-C6-C8    109.0
C6-C8-C9    109.1
C6-C8-C13   107.9
C6-C8-S19   110.5
C9-C8-C13   108.6
C9-C8-S19   105.7
C13-C8-S19  114.8

## CC(=O)CN[C@@H]1CCC[C@@H](C=O)C1

bond     length (Å)
C1-C2    1.505
C2=O3    1.211
C2-C4    1.524
C4-N5    1.444
N5-C6    1.469
C6-C7    1.526
C7-C8    1.526
C8-C9    1.525
C9-C10   1.533
C10-C11  1.502
C11=O12  1.208
C10-C13  1.520
C13-C6   1.528

angle        value (degrees)
C1-C2-O3     122.6
C1-C2-C4     116.4
O3-C2-C4     121.0
C2-C4-N5     114.6
C4-N5-C6     112.9
N5-C6-C7     109.2
N5-C6-C13    110.2
C7-C6-C13    110.1
C6-C7-C8     112.3
C7-C8-C9     110.7
C8-C9-C10    110.4
C9-C10-C11   109.8
C9-C10-C13   111.4
C11-C10-C13  112.6

## CC(=O)CN[C@@H]1CCC[C@H](C=O)C1

bond     length (Å)
C1-C2    1.506
C2=O3    1.211
C2-C4    1.525
C4-N5    1.443
N5-C6    1.464
C6-C7    1.525
C7-C8    1.525
C8-C9    1.524
C9-C10   1.533
C10-C11  1.504
C11=O12  1.207
C10-C13  1.520
C13-C6   1.521

angle        value (degrees)
C1-C2-O3     122.4
C1-C2-C4     116.5
O3-C2-C4     121.2
C2-C4-N5     114.9
C4-N5-C6     113.6
N5-C6-C7     110.7
N5-C6-C13    108.8
C7-C6-C13    110.1
C6-C7-C8     111.2
C7-C8-C9     111.0
C8-C9-C10    110.4
C9-C10-C11   109.5
C9-C10-C13   111.4
C11-C10-C13  112.7

## CC(=O)CNCOc1snnc1NC(C)=O

bond     length (Å)
C1-C2    1.499
C2=O3    1.212
C2-C4    1.517
C4-N5    1.450
N5-C6    1.404
C6-O7    1.472
O7-C8    1.328
C8:S9    1.709
S9:N10   1.695
N10:N11  1.286
N11:C12  1.355
C12-N13  1.400
N13-C14  1.368
C14-C15  1.507
C14=O16  1.216
C12:C8   1.378

angle        value (degrees)
C1-C2-O3     123.1
C1-C2-C4     116.3
O3-C2-C4     120.6
C2-C4-N5     110.8
C4-N5-C6     116.6
N5-C6-O7     115.2
C6-O7-C8     116.3
O7-C8-S9     128.1
O7-C8-C12    124.9
S9-C8-C12    106.9
C8-S9-N10    92.7
S9-N10-N11   111.2
N10-N11-C12  114.6
N11-C12-N13  119.6